Electron affinities of radicals, computed (isolated molecules, 298.15 K, machine-learned potential, ±0.6 kcal/mol)

| radical | anion | electron affinity (kcal/mol) |
| --- | --- | --- |
| [NH]C(=O)c1cccc(NCC2CC2)c1 | [NH-]C(=O)c1cccc(NCC2CC2)c1 | 67.8 |
| NC(=O)c1cccc([N]CC2CC2)c1 | NC(=O)c1cccc([N-]CC2CC2)c1 | 46.9 |